Enthalpies of homolysis, calculated (isolated molecules, 298.15 K, some bonds left out, ±0.5 kcal/mol)

CC(=O)c1nc(C)c[nH]1

bond	radicals formed	enthalpy of homolysis (kcal/mol)
C-C	methyl radical, [CH3] + Cc1c[nH]c([C]=O)n1	90.3
C-H	[CH2]c1c[nH]c(C(C)=O)n1 + hydrogen atom, [H]	91.5
C-H	[CH2]C(=O)c1nc(C)c[nH]1 + hydrogen atom, [H]	95.7
C-C	acetyl radical, C[C]=O + Cc1c[nH][c]n1	106.8
C-C	CC(=O)c1n[c]c[nH]1 + methyl radical, [CH3]	109.8
C-H	CC(=O)c1nc(C)[c][nH]1 + hydrogen atom, [H]	120.2

CC(=O)c1nc(CN)c[nH]1

bond	radicals formed	enthalpy of homolysis (kcal/mol)
C-N	[CH2]c1c[nH]c(C(C)=O)n1 + amino radical, [NH2]	75.2
C-H	CC(=O)c1nc([CH]N)c[nH]1 + hydrogen atom, [H]	81.6
C-C	methyl radical, [CH3] + NCc1c[nH]c([C]=O)n1	90.2
C-H	[CH2]C(=O)c1nc(CN)c[nH]1 + hydrogen atom, [H]	95.7
N-H	CC(=O)c1nc(C[NH])c[nH]1 + hydrogen atom, [H]	99.7
N-H	CC(=O)C1=NC(CN)=C[N]1 + hydrogen atom, [H]	100.0
C-C	CC(=O)c1n[c]c[nH]1 + [CH2]N	101.9
C-C	acetyl radical, C[C]=O + NCc1c[nH][c]n1	106.5
C-H	CC(=O)c1nc(CN)[c][nH]1 + hydrogen atom, [H]	120.3

CC(=O)c1nc(CO)c[nH]1

bond	radicals formed	enthalpy of homolysis (kcal/mol)
C-O	[CH2]c1c[nH]c(C(C)=O)n1 + hydroxyl radical, [OH]	83.4
C-H	CC(=O)c1nc([CH]O)c[nH]1 + hydrogen atom, [H]	83.4
C-C	methyl radical, [CH3] + O=[C]c1nc(CO)c[nH]1	90.5
C-H	[CH2]C(=O)c1nc(CO)c[nH]1 + hydrogen atom, [H]	95.7
N-H	CC(=O)C1=NC(CO)=C[N]1 + hydrogen atom, [H]	99.7
O-H	CC(=O)c1nc(C[O])c[nH]1 + hydrogen atom, [H]	105.4
C-C	CC(=O)c1n[c]c[nH]1 + [CH2]O	105.8
C-C	acetyl radical, C[C]=O + OCc1c[nH][c]n1	106.6
C-H	CC(=O)c1nc(CO)[c][nH]1 + hydrogen atom, [H]	120.7

CC(=O)c1nc(Cc2ccccc2)c[nH]1

bond	radicals formed	enthalpy of homolysis (kcal/mol)
C-H	CC(=O)c1nc([CH]c2ccccc2)c[nH]1 + hydrogen atom, [H]	81.8
C-C	methyl radical, [CH3] + O=[C]c1nc(Cc2ccccc2)c[nH]1	90.3
C-C	[CH2]c1c[nH]c(C(C)=O)n1 + phenyl radical, [c]1ccccc1	92.8
C-H	[CH2]C(=O)c1nc(Cc2ccccc2)c[nH]1 + hydrogen atom, [H]	95.6
C-C	CC(=O)c1n[c]c[nH]1 + benzyl radical, [CH2]c1ccccc1	97.6
N-H	CC(=O)C1=NC(Cc2ccccc2)=C[N]1 + hydrogen atom, [H]	100.1
C-C	acetyl radical, C[C]=O + [c]1nc(Cc2ccccc2)c[nH]1	106.7
C-H	CC(=O)c1nc(Cc2c[c]ccc2)c[nH]1 + hydrogen atom, [H]	112.6
C-H	CC(=O)c1nc(Cc2[c]cccc2)c[nH]1 + hydrogen atom, [H]	112.8
C-H	CC(=O)c1nc(Cc2cc[c]cc2)c[nH]1 + hydrogen atom, [H]	112.9
C-H	CC(=O)c1nc(Cc2ccccc2)[c][nH]1 + hydrogen atom, [H]	120.8

CC(=O)c1nc(Cl)c[nH]1

bond	radicals formed	enthalpy of homolysis (kcal/mol)
C-C	methyl radical, [CH3] + O=[C]c1nc(Cl)c[nH]1	91.1
C-H	[CH2]C(=O)c1nc(Cl)c[nH]1 + hydrogen atom, [H]	95.7
N-H	CC(=O)C1=NC(Cl)=C[N]1 + hydrogen atom, [H]	99.2
C-Cl	CC(=O)c1n[c]c[nH]1 + chlorine atom, [Cl]	99.8
C-C	acetyl radical, C[C]=O + Clc1c[nH][c]n1	107.4
C-H	CC(=O)c1nc(Cl)[c][nH]1 + hydrogen atom, [H]	122.1

CC(=O)c1nc(F)c[nH]1

bond	radicals formed	enthalpy of homolysis (kcal/mol)
C-C	methyl radical, [CH3] + O=[C]c1nc(F)c[nH]1	90.9
C-H	[CH2]C(=O)c1nc(F)c[nH]1 + hydrogen atom, [H]	95.7
N-H	CC(=O)C1=NC(F)=C[N]1 + hydrogen atom, [H]	98.4
C-C	acetyl radical, C[C]=O + Fc1c[nH][c]n1	107.7
C-H	CC(=O)c1nc(F)[c][nH]1 + hydrogen atom, [H]	122.4
C-F	CC(=O)c1n[c]c[nH]1 + fluorine atom, [F]	129.3

CC(=O)c1nc(N(C)C)c[nH]1

bond	radicals formed	enthalpy of homolysis (kcal/mol)
C-N	C[N]c1c[nH]c(C(C)=O)n1 + methyl radical, [CH3]	69.3
N-H	CC(=O)C1=NC(N(C)C)=C[N]1 + hydrogen atom, [H]	85.0
C-C	methyl radical, [CH3] + CN(C)c1c[nH]c([C]=O)n1	90.1
C-H	[CH2]N(C)c1c[nH]c(C(C)=O)n1 + hydrogen atom, [H]	91.7
C-H	[CH2]C(=O)c1nc(N(C)C)c[nH]1 + hydrogen atom, [H]	95.6
C-N	CC(=O)c1n[c]c[nH]1 + C[N]C	101.9
C-C	acetyl radical, C[C]=O + CN(C)c1c[nH][c]n1	107.3
C-H	CC(=O)c1nc(N(C)C)[c][nH]1 + hydrogen atom, [H]	110.4

CC(=O)c1nc(O)c[nH]1

bond	radicals formed	enthalpy of homolysis (kcal/mol)
O-H	CC(=O)c1nc([O])c[nH]1 + hydrogen atom, [H]	84.5
C-C	methyl radical, [CH3] + O=[C]c1nc(O)c[nH]1	90.2
N-H	CC(=O)C1=NC(O)=C[N]1 + hydrogen atom, [H]	92.7
C-H	[CH2]C(=O)c1nc(O)c[nH]1 + hydrogen atom, [H]	95.7
C-C	acetyl radical, C[C]=O + Oc1c[nH][c]n1	107.8
C-O	CC(=O)c1n[c]c[nH]1 + hydroxyl radical, [OH]	117.3
C-H	CC(=O)c1nc(O)[c][nH]1 + hydrogen atom, [H]	121.0